Computed bonds broken and formed (gas phase, 298.15 K, bond dissociation enthalpies in kcal/mol, ±0.4 kcal/mol)

BCP(C)C + chloromethane, CCl -> CP(C)C + BCCl: ΔH -0.3 kcal/mol
  broken: P-C in BCP(C)C 66.2, C-Cl in chloromethane, CCl 83.6
  formed: P-C in CP(C)C 74.2, C-Cl in BCCl 75.9